Geometry, calculated (isolated molecules, Å, at the energy minimum):

24
C7H14FNO
F 2.29 -2.21 -1.50
H 2.67 -2.39 1.03
C -0.92 1.19 -0.32
H 0.14 -0.92 -1.88
C 0.71 -0.63 -1.00
H -2.47 0.16 -1.44
C -0.21 -0.08 0.09
H -2.58 0.96 1.05
H 0.51 -1.71 2.01
C -1.76 0.98 -1.58
N 1.35 -1.83 -0.47
O 0.56 0.21 1.25
C -1.80 1.69 0.82
H -0.15 1.94 -0.53
H 1.80 -0.63 2.61
H -2.33 1.88 -1.80
C 1.24 -0.94 1.73
H -1.22 1.87 1.72
H 2.93 -0.73 0.40
H -2.30 2.62 0.54
H -0.95 -0.85 0.34
H 1.45 0.13 -1.27
H -1.15 0.76 -2.46
C 2.18 -1.49 0.67

Structure: CC(C)[C@H]1CN(F)CCO1

32
C9H20N2O
H -0.07 -0.69 1.45
H 2.18 -2.51 -1.66
H -2.83 0.09 0.01
N 1.96 -1.52 0.23
C 3.36 -1.19 0.33
C -2.98 2.19 0.37
C 0.47 1.31 -1.69
H 0.39 1.59 -2.74
C -0.87 0.87 0.19
H 2.22 -3.53 -0.22
O -0.85 1.22 -1.19
C 1.19 -0.01 -1.54
C -2.46 0.46 2.09
C 1.75 -2.66 -0.67
H -4.03 2.17 0.65
H -2.49 2.97 0.97
H -3.50 0.53 2.41
H 0.67 -0.77 -2.14
C -2.32 0.84 0.62
C -0.15 -0.45 0.39
H 2.22 0.08 -1.90
H 1.02 2.09 -1.15
H -0.33 1.65 0.75
N 1.21 -0.35 -0.12
H -2.91 2.48 -0.67
H 3.81 -0.90 -0.64
H -0.73 -1.24 -0.11
H 0.69 -2.86 -0.77
H -1.88 1.13 2.72
H -2.12 -0.56 2.29
H 3.90 -2.05 0.70
H 3.48 -0.36 1.02

Structure: CC(C)[C@H]1CN(N(C)C)CCO1

30
C8H17NO3S
H 1.32 -2.98 -0.39
H -0.26 1.56 -0.19
H 3.60 2.74 1.27
C 1.99 -0.94 -0.17
C -2.89 0.87 -0.00
H -2.07 -0.55 1.37
H -2.37 1.72 0.43
H -4.05 -1.59 0.30
H 2.93 -1.04 -0.70
C -0.83 -0.52 -0.35
C 2.91 1.89 1.25
O -0.27 -1.79 -0.02
H -3.90 0.87 0.40
S 2.45 1.65 -0.44
H 0.14 0.55 1.23
O 3.62 1.24 -1.14
C -3.07 -1.62 -0.19
H -2.60 -2.57 0.02
H -3.24 -1.54 -1.27
H 2.16 -1.08 0.91
N 1.42 0.38 -0.45
H -0.92 -0.45 -1.44
H 0.88 -1.90 -1.74
C 0.10 0.58 0.13
H 2.02 2.12 1.83
H 3.41 1.00 1.62
C -2.21 -0.46 0.29
C 0.99 -1.97 -0.65
H -2.96 1.04 -1.08
O 1.70 2.79 -0.84

Structure: CC(C)[C@H]1CN(S(C)(=O)=O)CCO1

27
C8H15NO3
O 2.43 -1.53 -3.07
H -1.03 -2.86 -0.71
H 0.06 -1.50 1.01
C 0.80 0.44 -0.65
O 2.45 0.70 -3.08
N -0.44 0.36 0.10
H -0.10 2.23 0.86
H 1.02 1.47 -0.90
H -0.15 0.11 -2.54
O 0.31 -1.70 -1.67
H -1.90 2.24 2.52
H -1.67 -1.09 0.95
H -1.71 -1.40 -1.47
H -2.53 1.76 0.94
C 1.93 -0.33 -2.75
H 1.83 -2.19 -2.69
C -0.73 -1.03 0.40
C -0.87 -1.80 -0.89
C -1.88 1.47 1.75
C 0.47 0.86 2.40
H 0.50 1.65 3.15
H 0.12 -0.05 2.89
H 1.66 0.03 -0.10
H -2.27 0.55 2.20
C -0.45 1.27 1.25
C 0.64 -0.35 -1.94
H 1.49 0.69 2.06

Structure: CC(C)N1CCO[C@H](C(=O)O)C1

27
C8H14F3NO
H 1.91 -1.90 0.86
C 1.58 -2.25 -0.12
H -1.90 -0.28 1.48
F -0.67 0.74 3.48
C -2.15 0.71 -0.93
H 0.77 -2.96 0.02
F -2.49 1.78 2.95
H 2.42 -2.76 -0.58
H 3.10 -0.59 -1.73
H 2.66 0.28 -0.26
F -0.58 2.58 2.37
H 1.97 0.76 -1.82
H 0.86 -1.50 -1.98
H 0.63 1.18 0.60
H -2.67 1.38 -1.61
C -0.79 0.32 -1.47
O -2.03 1.41 0.30
H -0.92 -0.25 -2.39
C -1.33 0.63 1.24
C 0.05 0.26 0.74
H 0.55 -0.36 1.49
C 1.14 -1.09 -1.00
H -2.76 -0.19 -0.77
N -0.11 -0.50 -0.49
H -0.24 1.24 -1.71
C -1.27 1.45 2.52
C 2.28 -0.10 -1.21

Structure: CC(C)N1CCO[C@H](C(F)(F)F)C1

31
C10H19NO
H -0.32 3.67 0.95
H -2.59 0.16 0.35
H 1.45 1.98 -0.87
C 0.52 -0.27 -0.23
H -0.77 -4.72 -1.08
C 0.26 -3.04 -2.12
C -0.01 -2.67 -0.69
H 2.43 1.12 1.29
C -0.57 -1.32 -0.39
H 1.22 -0.63 0.54
C -0.87 -3.69 -1.37
H -2.46 -0.31 2.07
H 1.45 2.29 2.17
H 0.00 -2.31 -2.87
H -1.23 -1.01 -1.21
H -1.88 -3.39 -1.62
C 0.91 2.11 0.07
O -1.34 -1.41 0.80
C -0.83 0.89 1.33
H 1.13 -3.63 -2.33
C -1.90 -0.16 1.14
H 0.93 4.25 -0.15
H 1.07 -0.18 -1.17
H 2.69 2.84 1.05
H -0.53 3.47 -0.79
H -0.20 0.60 2.18
C 1.93 2.08 1.21
N -0.07 1.02 0.09
C 0.20 3.46 0.02
H -1.30 1.85 1.56
H 0.69 -3.04 0.05

Structure: CC(C)N1CCO[C@H](C2CC2)C1